# Effects of one substituent (computed, gas phase, 298.15 K, ±0.4 kcal/mol)

## Bond dissociation enthalpy

substituent: molecule; product; bond dissociation enthalpy (kcal/mol)
- vinyl: C=CCC(C)NC(C)=O; C=C[CH]C(C)NC(C)=O + [H]; 86.7
- phenyl: CC(=O)NC(C)Cc1ccccc1; CC(=O)NC(C)[CH]c1ccccc1 + [H]; 89.1
- ethynyl: C#CCC(C)NC(C)=O; C#C[CH]C(C)NC(C)=O + [H]; 90.4
- formyl: CC(=O)NC(C)CC=O; CC(=O)NC(C)[CH]C=O + [H]; 91.9
- amino: CC(=O)NC(C)CN; CC(=O)NC(C)[CH]N + [H]; 91.9
- acetamido: CC(=O)NCC(C)NC(C)=O; CC(=O)N[CH]C(C)NC(C)=O + [H]; 92.6
- hydroxy: CC(=O)NC(C)CO; CC(=O)NC(C)[CH]O + [H]; 92.6
- dimethylamino: CC(=O)NC(C)CN(C)C; CC(=O)NC(C)[CH]N(C)C + [H]; 92.9
- acetyl: CC(=O)CC(C)NC(C)=O; CC(=O)[CH]C(C)NC(C)=O + [H]; 93.2
- mercapto: CC(=O)NC(C)CS; CC(=O)NC(C)[CH]S + [H]; 93.4
- methylthio: CSCC(C)NC(C)=O; CS[CH]C(C)NC(C)=O + [H]; 93.8
- carbamoyl: CC(=O)NC(C)CC(N)=O; CC(=O)NC(C)[CH]C(N)=O + [H]; 95.6
- carboxy: CC(=O)NC(C)CC(=O)O; CC(=O)NC(C)[CH]C(=O)O + [H]; 95.6
- methoxycarbonyl: COC(=O)CC(C)NC(C)=O; COC(=O)[CH]C(C)NC(C)=O + [H]; 95.7
- cyano: CC(=O)NC(C)CC#N; CC(=O)NC(C)[CH]C#N + [H]; 96.1
- methoxy: COCC(C)NC(C)=O; CO[CH]C(C)NC(C)=O + [H]; 96.7
- cyclopropyl: CC(=O)NC(C)CC1CC1; CC(=O)NC(C)[CH]C1CC1 + [H]; 97.4
- nitro: CC(=O)NC(C)C[N+](=O)[O-]; CC(=O)NC(C)[CH][N+](=O)[O-] + [H]; 99.0
- methyl: CCC(C)NC(C)=O; C[CH]C(C)NC(C)=O + [H]; 99.2
- benzyl: CC(=O)NC(C)CCc1ccccc1; CC(=O)NC(C)[CH]Cc1ccccc1 + [H]; 99.3
- tert-butyl: CC(=O)NC(C)CC(C)(C)C; CC(=O)NC(C)[CH]C(C)(C)C + [H]; 99.3
- chloro: CC(=O)NC(C)CCl; CC(=O)NC(C)[CH]Cl + [H]; 99.4
- ethyl: CCCC(C)NC(C)=O; CC[CH]C(C)NC(C)=O + [H]; 99.5
- isopropyl: CC(=O)NC(C)CC(C)C; CC(=O)NC(C)[CH]C(C)C + [H]; 99.7
- bromo: CC(=O)NC(C)CBr; CC(=O)NC(C)[CH]Br + [H]; 100.6
- methylsulfonyl: CC(=O)NC(C)CS(C)(=O)=O; CC(=O)NC(C)[CH]S(C)(=O)=O + [H]; 100.6
- acetoxy: CC(=O)NC(C)COC(C)=O; CC(=O)NC(C)[CH]OC(C)=O + [H]; 100.6
- aminomethyl: CC(=O)NC(C)CCN; CC(=O)NC(C)[CH]CN + [H]; 100.8
- hydroxymethyl: CC(=O)NC(C)CCO; CC(=O)NC(C)[CH]CO + [H]; 100.9
- fluoro: CC(=O)NC(C)CF; CC(=O)NC(C)[CH]F + [H]; 101.1
- H: CC(=O)NC(C)C; [CH2]C(C)NC(C)=O + [H]; 102.1
- trifluoromethyl: CC(=O)NC(C)CC(F)(F)F; CC(=O)NC(C)[CH]C(F)(F)F + [H]; 102.6

## Deprotonation enthalpy

substituent: molecule; product; deprotonation enthalpy (kcal/mol)
- methylsulfinyl: CS(=O)CC(=O)CCC#N; CS(=O)CC(=O)[CH-]CC#N; 340.1
- 4-(trifluoromethyl)phenyl: N#CCCC(=O)Cc1ccc(C(F)(F)F)cc1; N#CC[CH-]C(=O)Cc1ccc(C(F)(F)F)cc1; 343.2
- 4-fluorophenyl: N#CCCC(=O)Cc1ccc(F)cc1; N#CC[CH-]C(=O)Cc1ccc(F)cc1; 346.6
- propynyl: CC#CCC(=O)CCC#N; CC#CCC(=O)[CH-]CC#N; 350.4
- trimethylsilyl: C[Si](C)(C)CC(=O)CCC#N; C[Si](C)(C)CC(=O)[CH-]CC#N; 352.0
- methyl: CCC(=O)CCC#N; CCC(=O)[CH-]CC#N; 353.4
- H: CC(=O)CCC#N; CC(=O)[CH-]CC#N; 353.7

## Proton affinity

substituent: molecule; product; proton affinity (kcal/mol)
- cyano: C#CCOCC#N; C#CC[OH+]CC#N; 173.8
- nitro: C#CCOC[N+](=O)[O-]; C#CC[OH+]C[N+](=O)[O-]; 177.6
- fluoro: C#CCOCF; C#CC[OH+]CF; 178.3
- trifluoromethyl: C#CCOCC(F)(F)F; C#CC[OH+]CC(F)(F)F; 178.5
- chloro: C#CCOCCl; C#CC[OH+]CCl; 179.2
- bromo: C#CCOCBr; C#CC[OH+]CBr; 179.2
- methylsulfonyl: C#CCOCS(C)(=O)=O; C#CC[OH+]CS(C)(=O)=O; 185.0
- mercapto: C#CCOCS; C#CC[OH+]CS; 187.1
- ethynyl: C#CCOCC#C; C#CC[OH+]CC#C; 188.0
- hydroxy: C#CCOCO; C#CC[OH+]CO; 188.7
- H: methoxymethylacetylene, C#CCOC; C#CC[OH+]C; 188.8
- 4-(trifluoromethyl)phenyl: C#CCOCc1ccc(C(F)(F)F)cc1; C#CC[OH+]Cc1ccc(C(F)(F)F)cc1; 191.5
- methylthio: C#CCOCSC; C#CC[OH+]CSC; 191.7
- methoxy: C#CCOCOC; C#CC[OH+]COC; 192.1
- formyl: C#CCOCC=O; C#CC[OH+]CC=O; 192.7
- carboxy: C#CCOCC(=O)O; C#CC[OH+]CC(=O)O; 192.8
- methyl: C#CCOCC; C#CC[OH+]CC; 193.0
- vinyl: C#CCOCC=C; C#CC[OH+]CC=C; 194.0
- ethyl: C#CCOCCC; C#CC[OH+]CCC; 194.0
- acetoxy: C#CCOCOC(C)=O; C#CC[OH+]COC(C)=O; 194.3
- isopropyl: C#CCOCC(C)C; C#CC[OH+]CC(C)C; 195.7
- tert-butyl: C#CCOCC(C)(C)C; C#CC[OH+]CC(C)(C)C; 196.3
- phenyl: C#CCOCc1ccccc1; C#CC[OH+]Cc1ccccc1; 197.3
- cyclopropyl: C#CCOCC1CC1; C#CC[OH+]CC1CC1; 197.6
- hydroxymethyl: C#CCOCCO; C#CC[OH+]CCO; 197.9
- methoxycarbonyl: C#CCOCC(=O)OC; C#CC[OH+]CC(=O)OC; 198.7
- acetyl: C#CCOCC(C)=O; C#CC[OH+]CC(C)=O; 199.2
- benzyl: C#CCOCCc1ccccc1; C#CC[OH+]CCc1ccccc1; 201.3